**Conformers of C=C(C)/C=C\[C@@H]1C[C@@H]1F (calculated, gas phase, atoms numbered as in the SMILES, hydrogens last, machine-learned potential, ±0.4 kJ/mol)**

{"conformer": "1", "shape": "C1-C2-C4-C5 44°; C4-C5-C6-C7 -132°", "delta_e_kj_per_mol": 0.00}
{"conformer": "2", "shape": "C1-C2-C4-C5 -177°; C4-C5-C6-C7 -136°", "delta_e_kj_per_mol": 1.05}
{"conformer": "3", "shape": "C1-C2-C4-C5 -34°; C4-C5-C6-C7 -58°", "delta_e_kj_per_mol": 8.97}